Conformers, calculated (isolated molecules, atoms numbered as in the SMILES, hydrogens last, ±0.4 kJ/mol)

FC(F)(F)C1CCN(Cc2ccccc2)CC1

| conformer | shape | relative energy (kJ/mol) |
| --- | --- | --- |
| 1 | F1-C2-C5-C6 178°; C7-N8-C9-C10 170°; N8-C9-C10-C11 -49°; C2 on C5 equatorial; C9 on N8 equatorial | 0.00 |
| 2 | F1-C2-C5-C6 -178°; C7-N8-C9-C10 -67°; N8-C9-C10-C11 -54°; C2 on C5 equatorial; C9 on N8 equatorial | 0.08 |
| 3 | F1-C2-C5-C6 -178°; C7-N8-C9-C10 64°; N8-C9-C10-C11 -89°; C2 on C5 equatorial; C9 on N8 equatorial | 4.64 |
| 4 | F1-C2-C5-C6 58°; C7-N8-C9-C10 64°; N8-C9-C10-C11 -120° | 25.06 |

C=CCOC/C=C\c1ccco1

| conformer | shape | relative energy (kJ/mol) |
| --- | --- | --- |
| 1 | C1-C2-C3-O4 -126°; C2-C3-O4-C5 69°; C3-O4-C5-C6 177°; O4-C5-C6-C7 176°; C6-C7-C8-C9 -178° | 0.00 |
| 2 | C1-C2-C3-O4 -123°; C2-C3-O4-C5 71°; C3-O4-C5-C6 179°; O4-C5-C6-C7 -178°; C6-C7-C8-C9 178° | 0.02 |
| 3 | C1-C2-C3-O4 -2°; C2-C3-O4-C5 177°; C3-O4-C5-C6 178°; O4-C5-C6-C7 172°; C6-C7-C8-C9 -177° | 0.03 |
| 4 | C1-C2-C3-O4 126°; C2-C3-O4-C5 176°; C3-O4-C5-C6 179°; O4-C5-C6-C7 -180°; C6-C7-C8-C9 179° | 0.99 |
| 5 | C1-C2-C3-O4 0°; C2-C3-O4-C5 179°; C3-O4-C5-C6 -75°; O4-C5-C6-C7 117°; C6-C7-C8-C9 178° | 2.07 |

CN(CC(=O)O)C(=O)O

| conformer | shape | relative energy (kJ/mol) |
| --- | --- | --- |
| 1 | C1-N2-C3-C4 -76°; N2-C3-C4-O5 2°; C3-C4-O6-H15 180°; C1-N2-C7-O8 167°; N2-C7-O9-H16 -179° | 0.00 |
| 2 | C1-N2-C3-C4 -81°; N2-C3-C4-O5 0°; C3-C4-O6-H15 180°; C1-N2-C7-O8 -12°; N2-C7-O9-H16 179° | 1.59 |
| 3 | C1-N2-C3-C4 93°; N2-C3-C4-O5 -116°; C3-C4-O6-H15 0°; C1-N2-C7-O8 -170°; N2-C7-O9-H16 -178°; hydrogen bond O6-H···O8 1.80 Å | 3.08 |
| 4 | C1-N2-C3-C4 82°; N2-C3-C4-O5 -179°; C3-C4-O6-H15 179°; C1-N2-C7-O8 10°; N2-C7-O9-H16 -179° | 5.96 |